Distorted molecules, computed positions (Å) and forces (meV/Å, ±9). Atoms in the order of the SMILES, hydrogens last

## COP(=O)(OC)Oc1ncccc1C1CC1

Energy above the relaxed shape: 707 meV

30
positions, forces
C -2.296 -2.611 2.049 9 5 -26
O -0.876 -2.473 1.869 -3 -7 15
P -0.231 -1.053 1.879 -42 17 -23
O -1.024 0.039 2.420 7 1 19
O 1.130 -1.375 2.588 8 -7 -9
C 2.045 -0.290 2.787 -12 -8 25
O 0.322 -0.775 0.394 -1 -34 23
C -0.497 -0.324 -0.603 -697 82 -412
N -1.756 -0.701 -0.582 -1942 -114 -645
C -2.666 -0.305 -1.572 11091 3464 -617
C -2.081 0.529 -2.608 -2050 -1314 1163
C -0.738 0.903 -2.605 -245 -247 276
C 0.098 0.487 -1.582 50 -6 15
C 1.535 0.842 -1.484 -15 14 -23
C 2.055 2.112 -2.090 -1 -6 -22
C 1.957 1.983 -0.596 14 13 31
H -2.465 -3.657 2.276 1 -13 8
H -2.803 -2.326 1.132 14 0 6
H -2.631 -1.982 2.869 -8 7 9
H 2.433 0.049 1.829 9 1 -16
H 2.850 -0.678 3.400 -4 4 -6
H 1.545 0.531 3.298 7 1 1
H -3.576 -0.581 -1.534 -6209 -1979 406
H -2.749 0.849 -3.393 112 154 -195
H -0.340 1.521 -3.399 -76 -24 0
H 2.207 -0.005 -1.492 2 -14 5
H 1.350 2.769 -2.575 -4 5 -1
H 3.035 2.086 -2.542 1 6 9
H 1.172 2.532 -0.098 4 -4 -6
H 2.871 1.870 -0.032 -16 2 -9

## C#CCCSSCC#CC

Energy above the relaxed shape: 6291 meV

20
positions, forces
C -1.567 0.690 2.970 1472 -1569 -2149
C -0.926 -0.238 2.347 -6853 10067 6867
C -0.258 -1.089 1.625 5373 -6003 -3849
C -0.988 -1.416 0.268 3832 -6571 4689
S -0.149 -2.748 -0.731 1206 1498 174
S 1.840 -1.989 -0.887 -738 -1640 381
C 1.840 -0.791 -2.285 -17613 -2241 5688
C 0.983 0.219 -1.751 -2300 10951 4130
C 0.609 1.444 -1.196 4535 -11838 -5063
C -0.087 2.484 -0.689 -3535 5946 822
H -2.116 1.676 3.325 1530 -2955 -821
H -0.109 -2.050 2.232 -222 846 -1030
H 0.846 -0.746 1.446 -1912 -440 -17
H -1.154 -0.662 -0.248 -1072 6936 -4691
H -1.888 -1.868 0.489 -2046 -1057 634
H 1.205 -1.166 -3.009 -370 -1538 -2096
H 2.660 -0.727 -2.460 17121 2377 -3999
H -0.929 2.939 -1.468 2004 -1130 2064
H -0.492 2.504 0.347 -524 -1339 -601
H 0.572 3.347 -0.418 111 -300 -1135